Calculated positions (Å) and forces (kcal/mol/Å, ±0.2), distorted molecules. Atoms in the order of the SMILES, hydrogens last

C=C[C@@H](OC/C=C\C=O)C(F)(F)F

Energy above the relaxed shape: 31.9 kcal/mol

atom x y z Fx Fy Fz
C1 -1.230 -0.883 -2.458 -2.3 1.2 -1.4
C2 -1.696 -0.546 -1.258 13.8 10.3 -19.1
C3 -1.138 -1.105 0.015 17.0 32.7 -42.3
O4 -0.585 -0.104 0.837 -10.8 -4.4 2.0
C5 0.677 0.341 0.363 0.5 -1.9 -2.5
C6 1.131 1.418 1.289 -0.9 0.0 0.7
C7 2.269 2.118 1.179 -0.1 -0.3 -0.6
C8 3.239 1.903 0.098 0.3 0.0 0.1
O9 3.115 1.058 -0.766 -0.2 0.0 -0.1
C10 -2.319 -1.669 0.628 57.4 -86.1 174.9
F11 -3.185 -0.918 1.192 -33.4 31.3 -26.2
F12 -1.718 -2.287 1.973 -7.8 22.0 -45.0
F13 -2.783 -2.770 0.164 -25.4 -2.2 -44.1
H14 -0.433 -1.606 -2.566 0.6 0.3 0.1
H15 -1.635 -0.450 -3.361 -0.6 -0.8 -0.7
H16 -2.488 0.185 -1.149 -0.1 1.0 -0.2
H17 -0.398 -1.882 -0.207 -7.9 -3.3 4.3
H18 0.606 0.712 -0.662 0.1 0.5 -0.4
H19 1.393 -0.487 0.349 -0.1 -0.1 0.2
H20 0.455 1.626 2.109 0.0 -0.2 0.1
H21 2.501 2.885 1.905 0.0 0.0 0.2
H22 4.119 2.565 0.101 0.0 -0.1 0.0

C=CC[C@@H](C=C)N/C=C\CCO

Energy above the relaxed shape: 37.1 kcal/mol

atom x y z Fx Fy Fz
C1 4.129 0.023 1.264 -7.3 -30.1 26.3
C2 3.339 0.392 0.271 -9.8 20.0 -23.8
C3 2.014 -0.263 -0.030 49.5 45.2 -94.8
C4 0.877 0.667 0.076 -32.6 17.4 -118.2
C5 1.041 1.782 -1.040 -31.4 -136.8 -8.8
C6 1.124 3.012 -0.825 15.4 174.0 52.2
N7 -0.401 -0.087 -0.254 67.5 -20.1 25.1
C8 -1.564 0.532 -0.081 -89.9 78.4 -7.7
C9 -2.774 0.087 0.388 91.5 -80.7 -1.3
C10 -2.848 -1.413 0.869 -11.0 48.0 21.8
C11 -3.128 -2.387 -0.219 19.5 -9.0 -32.3
O12 -1.983 -2.492 -1.167 -31.8 16.6 21.6
H13 5.052 0.560 1.441 -0.1 -7.7 4.9
H14 3.806 -0.862 1.920 18.1 34.8 -19.9
H15 3.630 1.236 -0.396 -4.8 -16.1 14.8
H16 1.895 -1.004 0.611 -12.5 -85.6 65.0
H17 2.089 -0.686 -1.104 -9.4 12.2 37.3
H18 0.866 1.186 0.956 -7.7 23.0 62.0
H19 0.907 1.471 -2.069 8.7 -13.4 -1.0
H20 1.093 3.438 0.229 4.6 -15.7 -28.8
H21 1.251 3.849 -1.579 -7.1 -33.8 15.1
H22 -0.400 -0.984 0.219 4.1 -4.2 -6.0
H23 -1.606 1.585 -0.480 9.0 -23.4 10.0
H24 -3.633 0.641 0.279 -37.9 27.9 -2.3
H25 -3.676 -1.407 1.614 13.0 -10.9 -7.4
H26 -1.910 -1.720 1.373 -10.9 7.0 -0.9
H27 -3.324 -3.381 0.169 7.8 -4.5 -0.2
H28 -4.015 -2.092 -0.761 -6.0 3.0 -7.5
H29 -1.907 -1.592 -1.539 1.5 -15.6 4.8

C(#Cc1cccs1)CC1CC1

Energy above the relaxed shape: 96.0 kcal/mol

atom x y z Fx Fy Fz
C1 0.291 0.809 -0.625 103.9 54.3 -54.5
C2 -0.743 0.312 -0.396 -99.5 -58.0 46.8
C3 -1.885 -0.303 0.189 -37.5 134.5 45.8
C4 -3.040 0.488 1.021 162.5 58.5 -92.1
C5 -4.068 -0.238 1.210 -50.5 -140.7 44.1
C6 -3.650 -1.819 0.911 -50.5 172.2 38.2
S7 -2.344 -1.799 0.040 41.6 -91.5 -41.0
C8 1.520 1.390 -1.220 -2.1 -91.4 -49.5
C9 2.767 0.544 -0.871 -1.0 135.4 -19.2
C10 2.792 0.074 0.500 76.4 -6.1 54.3
C11 2.669 -0.827 -0.661 74.4 -130.0 -12.8
H12 -2.885 1.585 1.114 -6.1 -24.9 3.3
H13 -4.905 0.117 1.833 4.0 -17.8 -14.7
H14 -4.415 -2.421 1.069 -59.6 -80.8 5.7
H15 1.598 2.366 -0.942 12.8 61.7 17.8
H16 1.525 1.307 -2.349 -18.1 10.7 24.1
H17 3.700 1.065 -1.225 -23.1 -22.6 5.0
H18 1.977 0.065 1.137 -38.6 14.7 20.0
H19 3.769 0.198 1.084 -32.3 -15.0 -25.1
H20 3.657 -1.488 -0.844 -59.0 34.0 1.6
H21 1.740 -1.360 -0.829 2.4 2.8 2.1

O=C[C@@H](/C=C\CF)[C@H]1CO1

Energy above the relaxed shape: 206.8 kcal/mol

atom x y z Fx Fy Fz
O1 -0.226 -1.878 2.563 55.2 182.4 -23.5
C2 0.185 -0.413 2.221 -22.0 -220.0 101.5
C3 -0.026 -0.091 0.902 73.0 -112.3 -110.5
C4 1.418 0.232 0.166 -182.3 -212.5 311.3
C5 1.288 0.963 -0.667 62.3 472.5 -414.4
C6 0.305 1.997 -1.317 69.5 -77.2 -95.8
F7 0.711 3.320 -1.479 -8.3 -38.1 24.7
C8 -0.508 -1.342 -0.091 -74.1 72.7 53.3
C9 -2.064 -1.399 -0.220 113.2 -103.7 -59.4
O10 -1.095 -0.834 -1.311 -9.8 -36.6 44.3
H11 0.821 0.145 2.933 -18.0 -8.5 -3.0
H12 -0.673 0.654 0.863 -63.1 85.9 -21.9
H13 2.067 -0.269 0.585 159.7 -102.5 80.6
H14 2.273 1.623 -1.081 -28.5 -60.5 11.9
H15 -0.595 1.740 -1.009 -108.4 18.8 53.9
H16 0.162 1.511 -2.386 18.3 29.4 35.3
H17 0.182 -2.188 0.014 -14.2 2.9 -16.2
H18 -2.474 -2.494 -0.400 14.2 63.6 -0.1
H19 -2.632 -0.666 0.187 -36.7 43.6 28.2

COc1ccc(/C=C/C(=O)OCS(C)(=O)=O)cc1

Energy above the relaxed shape: 50.0 kcal/mol

atom x y z Fx Fy Fz
C1 3.937 3.006 -4.145 -67.3 17.8 -89.1
O2 3.060 1.900 -4.315 -13.3 -10.1 72.3
C3 2.437 1.509 -3.036 22.9 -18.6 -109.7
C4 2.639 2.195 -1.881 -13.9 -1.0 38.1
C5 1.919 1.697 -0.751 62.4 58.9 6.3
C6 1.186 0.560 -0.773 -41.9 0.9 25.9
C7 0.423 0.140 0.389 1.1 -58.5 38.7
C8 -0.244 -1.086 0.533 17.2 72.7 24.6
C9 -0.833 -1.364 1.894 33.9 86.8 7.9
O10 -0.698 -0.608 2.878 -9.8 -46.3 -37.5
O11 -1.579 -2.415 1.814 -47.5 -50.5 9.1
C12 -2.308 -2.867 2.992 115.0 15.1 22.9
S13 -3.901 -2.315 3.130 -67.0 -38.9 -108.7
C14 -3.919 -0.597 3.175 -15.1 2.0 -22.8
O15 -4.522 -2.778 1.888 15.4 26.9 22.0
O16 -4.430 -2.889 4.285 -11.7 -10.4 67.9
C17 0.998 -0.060 -1.954 -16.1 -67.4 -141.3
C18 1.647 0.341 -3.199 -4.0 57.3 154.1
H19 4.336 3.175 -5.149 -0.9 1.6 3.4
H20 4.716 2.882 -3.535 65.6 -22.2 62.1
H21 3.371 3.888 -3.875 -2.1 6.7 4.5
H22 3.314 3.068 -1.819 -17.1 -16.9 2.0
H23 2.101 2.240 0.188 -8.4 -8.2 -7.5
H24 0.615 0.701 1.331 -10.1 -8.7 -17.9
H25 -0.524 -1.711 -0.287 2.6 -9.3 -4.3
H26 -1.652 -2.548 3.853 -23.3 -3.6 -12.0
H27 -2.252 -3.947 2.972 -16.1 -3.6 -3.8
H28 -3.470 -0.227 2.246 -9.1 1.0 6.2
H29 -3.316 -0.350 3.994 15.2 20.0 29.4
H30 -4.995 -0.349 3.306 19.8 0.6 -3.6
H31 0.268 -0.950 -2.154 32.7 38.1 23.7
H32 1.506 -0.115 -4.084 -9.2 -32.2 -63.1

COc1ccc([C@@H](O)CC(=O)CN)cc1

Energy above the relaxed shape: 10.0 kcal/mol

atom x y z Fx Fy Fz
C1 0.504 0.738 4.399 -0.8 0.1 0.3
O2 1.038 1.284 3.210 0.1 0.0 -0.2
C3 0.338 1.073 2.065 0.3 0.0 0.3
C4 0.874 1.645 0.911 0.3 0.3 -0.4
C5 0.233 1.490 -0.308 0.6 0.6 -0.8
C6 -0.952 0.759 -0.405 -0.1 -0.2 0.8
C7 -1.612 0.495 -1.743 1.0 2.8 -0.9
O8 -1.279 1.454 -2.719 -1.6 -0.8 1.2
C9 -1.258 -0.924 -2.233 8.8 3.4 -6.7
C10 0.243 -1.036 -2.358 58.8 67.8 -80.8
O11 0.909 -0.289 -3.247 -71.8 -78.9 95.2
C12 0.958 -1.973 -1.408 4.1 7.6 -8.6
N13 2.400 -1.941 -1.448 0.5 -0.5 2.0
C14 -1.481 0.204 0.754 0.3 0.2 0.0
C15 -0.850 0.351 1.989 -0.4 -0.2 0.5
H16 -0.483 1.152 4.614 0.3 -0.2 0.0
H17 1.192 1.015 5.191 0.2 0.1 0.1
H18 0.436 -0.349 4.341 0.0 -0.1 -0.2
H19 1.788 2.216 0.992 -0.4 -0.2 0.1
H20 0.647 1.951 -1.193 -0.2 -0.3 0.4
H21 -2.694 0.543 -1.616 -0.4 -0.4 0.0
H22 -0.471 1.157 -3.157 1.6 -0.9 -0.5
H23 -1.644 -1.665 -1.533 1.5 -0.6 0.3
H24 -1.712 -1.079 -3.212 -0.3 0.3 0.1
H25 0.606 -1.739 -0.400 -0.8 0.9 0.0
H26 0.594 -2.983 -1.624 -0.6 0.1 -0.6
H27 2.713 -1.993 -2.409 -0.2 0.2 -0.4
H28 2.724 -1.045 -1.105 -0.5 -0.7 -0.6
H29 -2.408 -0.353 0.707 -0.3 -0.3 -0.1
H30 -1.295 -0.089 2.868 0.2 0.2 -0.4